A distorted molecule: computed positions (Å) and forces (kcal/mol/Å, ±0.2); atoms in the order of the SMILES, hydrogens last

## C#C[C@@H]1NC(=O)[C@@H]1C(F)F

Energy above the relaxed shape: 67.5 kcal/mol

atom x y z Fx Fy Fz
C1 -1.186 -1.584 -2.102 30.5 109.3 192.7
C2 -1.012 -0.913 -0.911 -35.3 -166.3 -305.0
C3 -0.977 -0.281 0.284 0.4 68.9 40.9
N4 -1.499 1.099 0.356 72.6 41.1 24.7
C5 -0.075 1.650 0.765 -115.7 -74.3 -71.3
O6 0.224 2.768 0.773 38.3 39.0 19.1
C7 0.378 0.104 0.793 6.9 76.1 88.4
C8 1.573 -0.208 0.074 73.6 -48.8 -69.6
F9 2.708 0.430 0.543 -36.1 -13.9 -5.5
F10 1.824 -1.646 0.279 -10.4 62.4 -13.3
H11 -1.190 -2.099 -3.062 0.2 9.8 17.9
H12 -1.489 -0.775 1.003 -33.8 -52.7 49.3
H13 -2.269 1.580 -0.129 16.4 -15.3 3.9
H14 0.595 0.010 1.902 -11.6 -18.6 -26.4
H15 1.514 -0.001 -1.086 4.1 -16.6 54.1